**Computed effects of one substituent (gas phase, 298.15 K, ±0.5 kcal/mol)**

Bond dissociation enthalpy:

substituent	molecule	product	bond dissociation enthalpy (kcal/mol)
ethyl	C=CN1CCC(CC)CC1	C=CN1C[CH]C(CC)CC1 + [H]	95.4
bromo	C=CN1CCC(Br)CC1	C=CN1C[CH]C(Br)CC1 + [H]	97.0
dimethylamino	C=CN1CCC(N(C)C)CC1	C=CN1C[CH]C(N(C)C)CC1 + [H]	100.2
methylsulfonyl	C=CN1CCC(S(C)(=O)=O)CC1	C=CN1C[CH]C(S(C)(=O)=O)CC1 + [H]	100.6
methoxycarbonyl	C=CN1CCC(C(=O)OC)CC1	C=CN1C[CH]C(C(=O)OC)CC1 + [H]	100.7
amino	C=CN1CCC(N)CC1	C=CN1C[CH]C(N)CC1 + [H]	101.0
ethynyl	C#CC1CCN(C=C)CC1	C#CC1[CH]CN(C=C)CC1 + [H]	101.2
cyano	C=CN1CCC(C#N)CC1	C=CN1C[CH]C(C#N)CC1 + [H]	101.5

substituent	molecule	product	bond dissociation enthalpy (kcal/mol)
dimethylamino	CN(C)c1cncc(N(C)C)c1	CN(C)c1[c]ncc(N(C)C)c1 + [H]	105.2
methyl	Cc1cncc(N(C)C)c1	Cc1[c]ncc(N(C)C)c1 + [H]	107.8
mercapto	CN(C)c1cncc(S)c1	CN(C)c1cn[c]c(S)c1 + [H]	108.1
H	CN(C)c1cccnc1 (3-dimethylaminopyridine)	CN(C)c1cc[c]nc1 + [H]	108.3
trifluoromethyl	CN(C)c1cncc(C(F)(F)F)c1	CN(C)c1cn[c]c(C(F)(F)F)c1 + [H]	109.1
methoxycarbonyl	COC(=O)c1cncc(N(C)C)c1	COC(=O)c1[c]ncc(N(C)C)c1 + [H]	109.1
carboxy	CN(C)c1cncc(C(=O)O)c1	CN(C)c1cn[c]c(C(=O)O)c1 + [H]	109.3
cyano	CN(C)c1cncc(C#N)c1	CN(C)c1cn[c]c(C#N)c1 + [H]	109.7

Deprotonation enthalpy:

substituent	molecule	product	deprotonation enthalpy (kcal/mol)
nitro	N#CCS(=O)(=O)NC[N+](=O)[O-]	N#CCS(=O)(=O)N[CH-][N+](=O)[O-]	331.2
formyl	N#CCS(=O)(=O)NCC=O	N#CCS(=O)(=O)N[CH-]C=O	332.8
acetyl	CC(=O)CNS(=O)(=O)CC#N	CC(=O)[CH-]NS(=O)(=O)CC#N	336.1
carboxy	N#CCS(=O)(=O)NCC(=O)O	N#CCS(=O)(=O)N[CH-]C(=O)O	340.6
cyano	N#CCNS(=O)(=O)CC#N	N#C[CH-]NS(=O)(=O)CC#N	343.4
methylsulfonyl	CS(=O)(=O)CNS(=O)(=O)CC#N	CS(=O)(=O)[CH-]NS(=O)(=O)CC#N	344.5
methoxycarbonyl	COC(=O)CNS(=O)(=O)CC#N	COC(=O)[CH-]NS(=O)(=O)CC#N	345.0
carbamoyl	N#CCS(=O)(=O)NCC(N)=O	N#CCS(=O)(=O)N[CH-]C(N)=O	346.7